Computed positions (Å), relaxed molecules. Atoms in the order of the SMILES, hydrogens last

COC(=O)CC(=O)NO:

Double bonds: C3=O4, C6=O7

atom x y z
C1 2.591 1.584 -0.084
O2 1.211 1.500 -0.474
C3 0.590 0.383 -0.095
O4 1.130 -0.495 0.538
C5 -0.834 0.388 -0.588
C6 -1.773 -0.666 -0.047
O7 -2.988 -0.502 -0.051
N8 -1.236 -1.827 0.358
O9 -2.117 -2.725 0.947
H10 3.142 0.732 -0.472
H11 2.673 1.604 0.998
H12 2.954 2.508 -0.516
H13 -1.280 1.358 -0.385
H14 -0.805 0.288 -1.675
H15 -0.294 -1.868 0.720
H16 -2.966 -2.259 0.827

CC(=O)Oc1cccnc1OC(F)(F)F:

Double bond: C2=O3
Aromatic bonds: C5:C6, C5:C10, C6:C7, C7:C8, C8:N9, N9:C10

atom x y z
C1 1.210 -2.907 1.345
C2 0.485 -2.001 0.404
O3 -0.615 -2.149 -0.037
O4 1.268 -0.912 0.099
C5 0.650 0.083 -0.627
C6 1.016 0.344 -1.926
C7 0.403 1.406 -2.592
C8 -0.548 2.146 -1.916
N9 -0.905 1.899 -0.647
C10 -0.319 0.901 -0.039
O11 -0.619 0.598 1.266
C12 -1.636 1.247 1.897
F13 -1.734 0.694 3.095
F14 -2.793 1.106 1.274
F15 -1.393 2.539 2.056
H16 1.216 -2.443 2.330
H17 0.698 -3.861 1.393
H18 2.242 -3.035 1.030
H19 1.764 -0.275 -2.401
H20 0.660 1.645 -3.612
H21 -1.050 2.977 -2.391

CN(C)[C@H]1COC(=O)[C@@H]1c1ccc(N)cc1:

Double bond: C7=O8
Aromatic bonds: C10:C11, C10:C16, C11:C12, C12:C13, C13:C15, C15:C16

atom x y z
C1 2.052 -1.378 -2.682
N2 1.436 -0.297 -1.926
C3 0.038 -0.178 -2.319
C4 1.569 -0.542 -0.501
C5 3.038 -0.631 -0.085
O6 3.090 -0.220 1.285
C7 2.001 0.526 1.594
O8 1.853 1.024 2.668
C9 1.066 0.599 0.387
C10 -0.379 0.594 0.797
C11 -0.947 -0.515 1.421
C12 -2.279 -0.517 1.808
C13 -3.083 0.603 1.588
N14 -4.439 0.581 1.923
C15 -2.517 1.720 0.975
C16 -1.183 1.710 0.591
H17 3.117 -1.441 -2.465
H18 1.938 -1.179 -3.745
H19 1.592 -2.354 -2.461
H20 -0.541 -1.080 -2.072
H21 -0.428 0.669 -1.825
H22 -0.009 -0.020 -3.395
H23 1.055 -1.474 -0.212
H24 3.638 0.051 -0.689
H25 3.453 -1.634 -0.137
H26 1.301 1.540 -0.120
H27 -0.344 -1.391 1.625
H28 -2.699 -1.390 2.291
H29 -4.835 1.491 2.093
H30 -4.669 -0.058 2.666
H31 -3.124 2.599 0.799
H32 -0.762 2.591 0.123

C=C/C=C(\SC)C(=O)CO:

Double bonds: C1=C2, C3=C4, C7=O8

atom x y z
C1 3.004 1.354 1.793
C2 1.752 0.913 1.605
C3 1.355 0.265 0.376
C4 0.129 -0.225 0.087
S5 -1.199 -0.223 1.251
C6 -2.218 1.098 0.550
C7 -0.065 -0.879 -1.238
O8 0.723 -0.725 -2.153
C9 -1.254 -1.793 -1.443
O10 -1.248 -2.330 -2.733
H11 3.294 1.845 2.711
H12 3.761 1.231 1.031
H13 1.003 1.034 2.375
H14 2.110 0.156 -0.396
H15 -1.688 2.045 0.589
H16 -2.505 0.873 -0.474
H17 -3.114 1.156 1.165
H18 -1.213 -2.582 -0.685
H19 -2.176 -1.235 -1.260
H20 -0.450 -1.982 -3.154